# Conformers of O=[N+]([O-])N[C@@H]1C[C@H](c2ccccc2)CO1 (calculated, gas phase, atoms numbered as in the SMILES, hydrogens last, machine-learned potential, ±0.4 kJ/mol)

conformer,shape,ΔE (kJ/mol)
1,O1-N2-N4-C5 33°; N2-N4-C5-C6 -178°; C6-C7-C8-C9 -99°,0.00
2,O1-N2-N4-C5 152°; N2-N4-C5-C6 73°; C6-C7-C8-C9 124°,2.55
3,O1-N2-N4-C5 -149°; N2-N4-C5-C6 -176°; C6-C7-C8-C9 -57°,3.59
4,O1-N2-N4-C5 34°; N2-N4-C5-C6 -175°; C6-C7-C8-C9 -168°,6.54
5,O1-N2-N4-C5 -150°; N2-N4-C5-C6 -172°; C6-C7-C8-C9 14°,9.04